Geometry, computed (gas phase, Å, at the energy minimum)

COC(=O)/C=C/OP(=O)(O)O, C4H7O6P

Rotational constants (GHz): 3.152, 0.347, 0.336

18
C4H7O6P
P 1.880 -0.018 2.530
O -0.003 0.401 -2.291
C 0.333 0.178 0.499
C -0.924 0.140 -1.556
H -2.075 1.032 -3.736
C -0.846 0.008 -0.092
H 3.066 -1.782 2.488
O 0.442 0.085 1.862
H -1.738 -0.223 0.468
O 2.129 -1.571 2.500
H 1.677 1.172 4.279
H 1.238 0.417 -0.045
O -2.179 -0.076 -1.984
O 2.914 0.813 1.938
H -3.392 -0.167 -3.588
O 1.537 0.252 4.040
H -1.716 -0.693 -3.911
C -2.343 0.033 -3.402

CCO[C@@H]1CNC[C@@H]1C(C)=O, C8H15NO2

Rotational constants (GHz): 1.222, 0.975, 0.643

26
C8H15NO2
H 2.432 -1.672 -1.769
C 1.291 0.144 -1.714
N 0.577 1.211 2.420
C -2.575 -0.764 -0.679
C -1.800 -0.966 0.596
H 1.340 1.151 3.078
H 0.669 0.756 -2.379
C -1.039 0.228 1.125
O -1.809 -2.020 1.193
H 2.384 -0.794 -3.304
H -0.819 -0.128 3.270
O 0.516 -0.280 -0.609
H 2.125 0.769 -1.377
C -0.213 -0.019 2.374
H -1.765 1.018 1.340
C 1.801 -1.082 -2.430
H -1.873 -0.632 -1.502
H 2.009 0.934 0.847
H 0.969 -1.704 -2.756
H -3.188 0.136 -0.615
H -3.203 -1.629 -0.868
H 1.189 2.506 0.871
C 1.060 1.439 1.054
H 0.382 -0.929 2.240
H -0.453 1.528 -0.547
C -0.009 0.801 0.140

CCO[C@@H]1CNC[C@H]1C(C)=O, C8H15NO2

Rotational constants (GHz): 1.741, 0.662, 0.576

26
C8H15NO2
H 0.911 1.298 2.304
H -2.126 1.658 -2.862
H 1.347 -0.405 2.470
C -0.918 -1.081 1.091
H -3.599 0.680 -2.895
H -1.982 -1.269 0.966
C -0.243 -0.531 -0.167
C 3.554 0.174 0.408
H 0.017 -1.310 -0.887
H -1.617 -0.734 -2.355
C 0.998 0.172 0.385
H -2.750 -0.684 -1.001
C 2.281 -0.593 0.160
H -0.431 -2.014 1.383
C -2.806 1.064 -2.255
O 2.291 -1.764 -0.153
H 1.076 1.160 -0.069
H -1.258 0.725 1.913
H 3.642 0.976 -0.326
N -0.679 -0.078 2.129
O -1.041 0.468 -0.788
H 4.411 -0.488 0.338
H 3.522 0.644 1.392
H -3.251 1.711 -1.502
C 0.717 0.299 1.921
C -2.065 -0.077 -1.601

CO[C@@](O)(Cc1ccc([N+](=O)[O-])cc1)[C@H]1CO1, C11H13NO5

Rotational constants (GHz): 1.252, 0.211, 0.196

30
C11H13NO5
H -0.707 1.369 1.596
H -3.236 1.345 0.721
C 2.690 -1.498 0.780
O -3.406 -0.674 1.335
H -5.024 -0.278 0.015
H 0.751 -1.960 1.562
H -1.890 0.393 -2.604
N 4.860 -0.803 -0.136
C 0.843 0.073 0.882
C 1.659 1.053 0.310
H 3.114 -2.474 0.955
H 1.251 2.035 0.119
C -3.993 -0.606 0.031
H -0.416 -1.188 -0.733
O -1.359 -1.018 -0.642
C 1.374 -1.199 1.112
C -1.945 1.338 -2.066
C -2.955 0.335 0.442
O 5.526 0.094 -0.631
C -1.512 0.220 -0.010
H -3.722 -1.421 -0.625
H -0.955 -0.344 1.961
H 3.620 1.520 -0.463
C 3.467 -0.500 0.218
H -2.991 1.577 -1.864
C -0.594 0.356 1.210
C 2.976 0.775 -0.023
H -1.510 2.128 -2.669
O -1.184 1.289 -0.867
O 5.267 -1.934 0.084